## Conformers, calculated (gas phase, atoms numbered as in the SMILES, hydrogens last, ±0.1 kcal/mol)

### S[C@@H]1CO[C@@H](SCc2cccc(/C=N\[C@@H]3NCCCS3)n2)C1

| conformer | shape | energy above the lowest (kcal/mol) |
| --- | --- | --- |
| 1 | H23-S1-C2-C3 -176°; O4-C5-S6-C7 -53°; C5-S6-C7-C8 -65°; S6-C7-C8-C9 94°; C11-C12-C13-N14 -40°; N14 on C15 equatorial | 0.00 |
| 2 | H23-S1-C2-C3 61°; O4-C5-S6-C7 -170°; C5-S6-C7-C8 60°; S6-C7-C8-C9 62°; C11-C12-C13-N14 178°; N14 on C15 equatorial | 0.14 |
| 3 | H23-S1-C2-C3 -66°; O4-C5-S6-C7 -80°; C5-S6-C7-C8 53°; S6-C7-C8-C9 73°; C11-C12-C13-N14 177°; N14 on C15 axial | 0.26 |
| 4 | H23-S1-C2-C3 51°; O4-C5-S6-C7 -58°; C5-S6-C7-C8 104°; S6-C7-C8-C9 -91°; C11-C12-C13-N14 177°; N14 on C15 axial | 0.44 |
| 5 | H23-S1-C2-C3 -169°; O4-C5-S6-C7 -174°; C5-S6-C7-C8 54°; S6-C7-C8-C9 72°; C11-C12-C13-N14 -40°; N14 on C15 equatorial | 1.92 |

### C=CC[C@@H](CO)c1ccco1

| conformer | shape | energy above the lowest (kcal/mol) |
| --- | --- | --- |
| 1 | C1-C2-C3-C4 -118°; C2-C3-C4-C5 178°; C3-C4-C5-O6 -175°; C4-C5-O6-H20 -55°; C3-C4-C7-C8 133° | 0.00 |
| 2 | C1-C2-C3-C4 114°; C2-C3-C4-C5 175°; C3-C4-C5-O6 -175°; C4-C5-O6-H20 -54°; C3-C4-C7-C8 132° | 0.02 |
| 3 | C1-C2-C3-C4 -116°; C2-C3-C4-C5 65°; C3-C4-C5-O6 60°; C4-C5-O6-H20 58°; C3-C4-C7-C8 -20° | 0.17 |
| 4 | C1-C2-C3-C4 -123°; C2-C3-C4-C5 64°; C3-C4-C5-O6 -174°; C4-C5-O6-H20 -55°; C3-C4-C7-C8 131° | 0.39 |
| 5 | C1-C2-C3-C4 122°; C2-C3-C4-C5 -65°; C3-C4-C5-O6 70°; C4-C5-O6-H20 -59°; C3-C4-C7-C8 -116° | 0.94 |

### NC(=O)OCCc1cc(N)cnn1

| conformer | shape | energy above the lowest (kcal/mol) |
| --- | --- | --- |
| 1 | H14-N1-C2-O3 -165°; N1-C2-O4-C5 175°; C2-O4-C5-C6 -75°; O4-C5-C6-C7 -55°; C5-C6-C7-C8 102° | 0.00 |
| 2 | H14-N1-C2-O3 18°; N1-C2-O4-C5 -175°; C2-O4-C5-C6 77°; O4-C5-C6-C7 57°; C5-C6-C7-C8 -105° | 0.01 |
| 3 | H14-N1-C2-O3 167°; N1-C2-O4-C5 -178°; C2-O4-C5-C6 -81°; O4-C5-C6-C7 180°; C5-C6-C7-C8 -90° | 0.25 |
| 4 | H14-N1-C2-O3 -16°; N1-C2-O4-C5 -179°; C2-O4-C5-C6 -180°; O4-C5-C6-C7 -64°; C5-C6-C7-C8 94° | 1.14 |
| 5 | H14-N1-C2-O3 17°; N1-C2-O4-C5 -177°; C2-O4-C5-C6 80°; O4-C5-C6-C7 178°; C5-C6-C7-C8 167° | 1.26 |

### C#CO[C@@H]([C@@H]1CS1)n1cc(NC)cc1C(C)=O

| conformer | shape | energy above the lowest (kcal/mol) |
| --- | --- | --- |
| 1 | C2-O3-C4-C5 166°; O3-C4-C5-C6 149°; O3-C4-N8-C9 -33°; C9-C10-N11-C12 -12°; C13-C14-C15-C16 10° | 0.00 |
| 2 | C2-O3-C4-C5 -65°; O3-C4-C5-C6 -86°; O3-C4-N8-C9 -98°; C9-C10-N11-C12 -13°; C13-C14-C15-C16 5° | 0.80 |
| 3 | C2-O3-C4-C5 167°; O3-C4-C5-C6 29°; O3-C4-N8-C9 -31°; C9-C10-N11-C12 13°; C13-C14-C15-C16 9° | 1.79 |
| 4 | C2-O3-C4-C5 75°; O3-C4-C5-C6 -92°; O3-C4-N8-C9 -95°; C9-C10-N11-C12 163°; C13-C14-C15-C16 1° | 1.94 |
| 5 | C2-O3-C4-C5 166°; O3-C4-C5-C6 29°; O3-C4-N8-C9 -31°; C9-C10-N11-C12 164°; C13-C14-C15-C16 9° | 2.50 |

### NC[C@@H](C[SiH3])N=O

| conformer | shape | energy above the lowest (kcal/mol) |
| --- | --- | --- |
| 1 | H8-N1-C2-C3 176°; N1-C2-C3-C4 -49°; C2-C3-C4-Si5 -62°; C2-C3-N6-O7 136° | 0.00 |
| 2 | H8-N1-C2-C3 62°; N1-C2-C3-C4 178°; C2-C3-C4-Si5 -73°; C2-C3-N6-O7 110° | 0.19 |
| 3 | H8-N1-C2-C3 -55°; N1-C2-C3-C4 177°; C2-C3-C4-Si5 -175°; C2-C3-N6-O7 101° | 0.41 |
| 4 | H8-N1-C2-C3 -53°; N1-C2-C3-C4 -51°; C2-C3-C4-Si5 -58°; C2-C3-N6-O7 134° | 0.55 |
| 5 | H8-N1-C2-C3 -72°; N1-C2-C3-C4 178°; C2-C3-C4-Si5 -70°; C2-C3-N6-O7 128° | 0.85 |